# Conformers, computed (gas phase, atoms numbered as in the SMILES, hydrogens last, machine-learned potential, ±0.1 kcal/mol)

## CC(C)(C)[C@@H]1SC[C@H]2[C@@H](O)[C@H](C(=O)Nc3ccn[nH]3)C[C@H]21

conformer: shape, energy above the lowest (kcal/mol)
1: C1-C2-C5-S6 -171°; C8-C9-O10-H36 -69°; C9-C11-C12-O13 -126°; C11-C12-N14-C15 -179°; C12-N14-C15-C16 177°; hydrogen bond N14-H···O10 2.15 Å; hydrogen bond N19-H···O13 2.09 Å, 0.00
2: C1-C2-C5-S6 -60°; C8-C9-O10-H36 178°; C9-C11-C12-O13 19°; C11-C12-N14-C15 -178°; C12-N14-C15-C16 179°; hydrogen bond O10-H···O13 2.16 Å; hydrogen bond N19-H···O13 2.08 Å, 0.15
3: C1-C2-C5-S6 68°; C8-C9-O10-H36 52°; C9-C11-C12-O13 -129°; C11-C12-N14-C15 -179°; C12-N14-C15-C16 179°; hydrogen bond N14-H···O10 2.16 Å; hydrogen bond N19-H···O13 2.09 Å, 0.65
4: C1-C2-C5-S6 67°; C8-C9-O10-H36 -179°; C9-C11-C12-O13 27°; C11-C12-N14-C15 -176°; C12-N14-C15-C16 179°; hydrogen bond O10-H···O13 2.28 Å; hydrogen bond N19-H···O13 2.09 Å, 1.46

## CN(CC(N)=O)C(=O)Cc1ccccc1

1: C1-N2-C3-C4 84°; N2-C3-C4-N5 77°; C3-C4-N5-H21 -172°; C1-N2-C7-O8 -169°; N2-C7-C9-C10 -81°; hydrogen bond N5-H···O8 2.05 Å, 0.00
2: C1-N2-C3-C4 86°; N2-C3-C4-N5 77°; C3-C4-N5-H21 -173°; C1-N2-C7-O8 -170°; N2-C7-C9-C10 -76°; hydrogen bond N5-H···O8 2.04 Å, 0.05
3: C1-N2-C3-C4 90°; N2-C3-C4-N5 76°; C3-C4-N5-H21 -9°; C1-N2-C7-O8 -174°; N2-C7-C9-C10 64°; hydrogen bond N5-H···O8 2.05 Å, 0.16
4: C1-N2-C3-C4 82°; N2-C3-C4-N5 5°; C3-C4-N5-H21 168°; C1-N2-C7-O8 -3°; N2-C7-C9-C10 70°, 0.99

## N#CC[C@@H]1C[C@@H]1C(F)F

1: C2-C3-C4-C5 145°; C5-C6-C7-F8 91°, 0.00
2: C2-C3-C4-C5 -87°; C5-C6-C7-F8 -139°, 0.19
3: C2-C3-C4-C5 17°; C5-C6-C7-F8 100°, 0.53
4: C2-C3-C4-C5 -87°; C5-C6-C7-F8 92°, 0.95
5: C2-C3-C4-C5 161°; C5-C6-C7-F8 -21°, 0.99

## O[C@@H]1CCCCNC1

1: H9-O1-C2-C3 87°; hydrogen bond O1-H···N7 2.11 Å, 0.00
2: H9-O1-C2-C3 69°, 1.40
3: H9-O1-C2-C3 -63°, 2.37
4: H9-O1-C2-C3 64°, 2.97
5: H9-O1-C2-C3 -43°, 3.18